## Electron affinities of radicals (calculated, isolated molecules, 298.15 K, ±2 kJ/mol)

| radical | anion | electron affinity (kJ/mol) |
| --- | --- | --- |
| [NH]S(=O)(=O)c1ccoc1 | [NH-]S(=O)(=O)c1ccoc1 | 329 |
| [NH]S(=O)(=O)c1ccsc1 | [NH-]S(=O)(=O)c1ccsc1 | 332 |